# Proton affinities (calculated, isolated molecules, 298.15 K, ±2 kJ/mol)

## C=CCC(N)CC(F)(F)F

ion formed: atom | proton affinity (kJ/mol)
- C=CCC([NH3+])CC(F)(F)F: N | 914

## C=CCC(N)CCO

- C=CCC([NH3+])CCO: N | 970

## C=CCC(N)CCc1ccccc1

- C=CCC([NH3+])CCc1ccccc1: N | 968

## C=CCC(N)CN

- C=CCC([NH3+])CN: N | 967
- C=CCC(N)C[NH3+]: N | 960

## C=CCC(N)C[N+](=O)[O-]

- C=CCC([NH3+])C[N+](=O)[O-]: N | 914

## CC(=O)CC(N)CBr

- CC(=O)CC([NH3+])CBr: N | 941

## CC(=O)CC(N)CC#N

- CC(=O)CC([NH3+])CC#N: N | 917
- CC(=O)CC(N)CC#[NH+]: N | 809

## CC(=O)CC(N)CC(C)=O

- CC(=O)CC([NH3+])CC(C)=O: N | 977